**Tautomers, calculated (isolated molecules, 298.15 K, ±1.7 kJ/mol)**

tautomer A	tautomer B	ΔH (A to B) (kJ/mol)	ΔG (A to B) (kJ/mol)
C1NCc2nnoc2N1	C1N=C2ONN=C2CN1	72	74
C1Nc2[nH]nnc21	C1N=C2NNN=C12	66	66
C1Nc2[nH]nnc21	C1Nc2nn[nH]c21	-3	-3
C1Nc2[nH]nnc21	C1Nc2n[nH]nc21	-23	-23
C1Nc2nnsc2N1	C1N=C2SNN=C2N1	-5	-7
C1Nc2nnsc2N1	C1N=C2NNSC2=N1	18	18
C=C(C(C)=O)C1CCC1	C=C(O)C(=C)C1CCC1	42	44
C=C(C(N)=O)C1CCC1	C=C(C(=N)O)C1CCC1	44	47
C=C(N)C1CCCCN1	CC(=N)C1CCCCN1	-16	-19
C=C(N)C1CCCCN1	CC(N)=C1CCCCN1	-1	-5
C=C(S)c1cc(S)co1	CC(=S)C1=CC(=S)CO1	13	14
C=C(S)c1cc(S)co1	C=C(S)C1=CC(=S)CO1	18	20
C=C(S)c1cc(S)co1	CC(=S)c1cc(S)co1	-15	-18